# Enthalpies of isomers, computed (isolated molecules, 298.15 K)

## C18H24N2O3S (±1.4 kJ/mol)

| isomer | ΔH relative to the lowest isomer listed (kJ/mol) |
| --- | --- |
| CO[C@@H](C[C@H]1CCCO1)Oc1cc(NN)c2cccc(SC)c2c1 | 0 |
| CO[C@@H](C[C@@H]1CCCO1)Oc1cc(NN)c2cccc(SC)c2c1 | 11 |

## C7H10OS (±0.8 kJ/mol)

| isomer | ΔH relative to the lowest isomer listed (kJ/mol) |
| --- | --- |
| S/C=C\[C@@H]1C[C@@H]1[C@@H]1CO1 | 0 |
| S/C=C/[C@@H]1C[C@@H]1[C@@H]1CO1 | 2 |
| S/C=C/[C@@H]1C[C@H]1[C@H]1CO1 | 4 |
| S/C=C/[C@@H]1C[C@@H]1[C@H]1CO1 | 7 |

## C5H5F4NO3 (±1 kJ/mol)

| isomer | ΔH relative to the lowest isomer listed (kJ/mol) |
| --- | --- |
| O=C(CCF)O/N=C\OC(F)(F)F | 0 |
| O=C(CCF)O/N=C/OC(F)(F)F | 6 |

## C11H13NO2 (±1 kJ/mol)

| isomer | ΔH relative to the lowest isomer listed (kJ/mol) |
| --- | --- |
| COCc1cccc(/C=C/C(N)=O)c1 | 0 |
| COCc1cccc(/C=C\C(N)=O)c1 | 17 |

## C16H20F3NS (±1.3 kJ/mol)

| isomer | ΔH relative to the lowest isomer listed (kJ/mol) |
| --- | --- |
| FC(F)(F)[C@@H]1CCC[C@@H]2CCC[C@]21SCc1ccccn1 | 0 |
| FC(F)(F)[C@@H]1CCC[C@@H]2CCC[C@@]21SCc1ccccn1 | 1 |
| FC(F)(F)[C@@H]1CCC[C@H]2CCC[C@]21SCc1ccccn1 | 8 |
| FC(F)(F)[C@@H]1CCC[C@H]2CCC[C@@]21SCc1ccccn1 | 8 |

## C11H18O (±0.9 kJ/mol)

| isomer | ΔH relative to the lowest isomer listed (kJ/mol) |
| --- | --- |
| C=C[C@@H]1C[C@H](C(C)C)CCC1=O | 0 |
| C=C[C@@H]1C[C@@H](C(C)C)CCC1=O | 5 |

## C9H7BrN2O2 (±3 kJ/mol)

| isomer | ΔH relative to the lowest isomer listed (kJ/mol) |
| --- | --- |
| N#Cc1ccc(C[C@@H](Br)[N+](=O)[O-])cc1 | 0 |
| N#C[C@@H](CBr)c1ccc([N+](=O)[O-])cc1 | 2 |

## C12H15NOS2 (±1.1 kJ/mol)

| isomer | ΔH relative to the lowest isomer listed (kJ/mol) |
| --- | --- |
| O=C(c1nccs1)[C@@H]1CC[C@H]2CSC[C@@H]2C1 | 0 |
| O=C(c1nccs1)[C@@H]1CC[C@H]2CSC[C@H]2C1 | 4 |
| O=C(c1nccs1)[C@@H]1CC[C@@H]2CSC[C@@H]2C1 | 4 |
| O=C(c1nccs1)[C@@H]1CC[C@@H]2CSC[C@H]2C1 | 4 |